## Bond dissociation enthalpies of CCC1CN(C(C)=O)C1, computed (gas phase, 298.15 K, machine-learned potential, ±2 kJ/mol)

| bond | radicals formed | bond dissociation enthalpy (kJ/mol) |
| --- | --- | --- |
| C-C | CCC1CN([C]=O)C1 + methyl radical, [CH3] | 367.8 |
| C-C | methyl radical, [CH3] + [CH2]C1CN(C(C)=O)C1 | 373.9 |
| C-C | ethyl radical, [CH2]C + CC(=O)N1C[CH]C1 | 383.0 |
| C-N | CCC1C[N]C1 + acetyl radical, C[C]=O | 383.8 |
| C-H | CCC1[CH]N(C(C)=O)C1 + hydrogen atom, [H] | 394.8 |
| C-H | [CH2]C(=O)N1CC(CC)C1 + hydrogen atom, [H] | 410.7 |
| C-H | C[CH]C1CN(C(C)=O)C1 + hydrogen atom, [H] | 412.9 |
| C-H | CC[C]1CN(C(C)=O)C1 + hydrogen atom, [H] | 419.3 |
| C-H | [CH2]CC1CN(C(C)=O)C1 + hydrogen atom, [H] | 425.1 |